Conformers, computed (gas phase, atoms numbered as in the SMILES, hydrogens last, machine-learned potential, ±0.1 kcal/mol):

CCc1ncsc1N[C@H](CN)[C@@H]1CC[C@H]2NC[C@]21C(C)(C)CC#N:

conformer,shape,relative energy (kcal/mol)
1,C1-C2-C3-N4 -74°; S6-C7-N8-C9 -50°; C7-N8-C9-C10 -62°; N8-C9-C10-N11 175°; C9-C10-N11-H35 -49°,0.00
2,C1-C2-C3-N4 92°; S6-C7-N8-C9 -27°; C7-N8-C9-C10 -66°; N8-C9-C10-N11 169°; C9-C10-N11-H35 88°,0.32
3,C1-C2-C3-N4 -83°; S6-C7-N8-C9 -60°; C7-N8-C9-C10 -72°; N8-C9-C10-N11 -59°; C9-C10-N11-H35 156°,1.42
4,C1-C2-C3-N4 68°; S6-C7-N8-C9 -37°; C7-N8-C9-C10 -57°; N8-C9-C10-N11 -40°; C9-C10-N11-H35 -63°,1.53
5,C1-C2-C3-N4 -92°; S6-C7-N8-C9 -45°; C7-N8-C9-C10 -58°; N8-C9-C10-N11 -48°; C9-C10-N11-H35 90°,1.78

CN1C[C@H](C(F)(F)F)CC1=O:

conformer,shape,relative energy (kcal/mol)
1,C3-C4-C5-F6 178°,0.00
2,C3-C4-C5-F6 -58°,0.33

NN[C@]1(S(N)(=O)=O)CCC[C@H](F)C1:

conformer,shape,relative energy (kcal/mol)
1,H14-N1-N2-C3 -32°; N1-N2-C3-S4 66°; N2-C3-S4-N5 51°; C3-S4-N5-H17 120°; N2 on C3 equatorial; S4 on C3 axial; F12 on C11 equatorial; hydrogen bond N1-H···O7 2.11 Å,0.00
2,H14-N1-N2-C3 -153°; N1-N2-C3-S4 -82°; N2-C3-S4-N5 59°; C3-S4-N5-H17 -136°; N2 on C3 equatorial; S4 on C3 axial; F12 on C11 equatorial,2.19
3,H14-N1-N2-C3 -35°; N1-N2-C3-S4 -175°; N2-C3-S4-N5 62°; C3-S4-N5-H17 -86°; N2 on C3 equatorial; S4 on C3 axial; F12 on C11 equatorial,3.04
4,H14-N1-N2-C3 -158°; N1-N2-C3-S4 -76°; N2-C3-S4-N5 177°; C3-S4-N5-H17 120°,4.40
5,H14-N1-N2-C3 -155°; N1-N2-C3-S4 -81°; N2-C3-S4-N5 59°; C3-S4-N5-H17 102°,4.84

NN[C@]1(S(N)(=O)=O)CCC[C@@H](F)C1:

conformer,shape,relative energy (kcal/mol)
1,H14-N1-N2-C3 160°; N1-N2-C3-S4 73°; N2-C3-S4-N5 59°; C3-S4-N5-H17 -130°; N2 on C3 axial; S4 on C3 equatorial; F12 on C11 equatorial,0.00
2,H14-N1-N2-C3 80°; N1-N2-C3-S4 -75°; N2-C3-S4-N5 -178°; C3-S4-N5-H17 -114°; N2 on C3 axial; S4 on C3 equatorial; F12 on C11 equatorial,0.01
3,H14-N1-N2-C3 143°; N1-N2-C3-S4 52°; N2-C3-S4-N5 -87°; C3-S4-N5-H17 -151°; N2 on C3 axial; S4 on C3 equatorial; F12 on C11 equatorial,0.31
4,H14-N1-N2-C3 -161°; N1-N2-C3-S4 -73°; N2-C3-S4-N5 -168°; C3-S4-N5-H17 76°; N2 on C3 equatorial; S4 on C3 axial; F12 on C11 axial,2.93
5,H14-N1-N2-C3 -92°; N1-N2-C3-S4 -60°; N2-C3-S4-N5 -52°; C3-S4-N5-H17 -121°; hydrogen bond N1-H···O7 2.10 Å,5.02